Computed vibrations (isolated molecules, harmonic)

NC[C@H](O)[C@@H](O)CN, C4H12N2O2:

Harmonic vibrations (cm^-1): 78, 157, 191, 254, 263, 296, 311, 326, 368, 373, 490, 659, 741, 756, 795, 821, 892, 917, 922, 979, 1008, 1019, 1066, 1102, 1127, 1145, 1196, 1232, 1284, 1303, 1346, 1360, 1366, 1396, 1423, 1430, 1488, 1506, 1510, 1522, 1638, 1638, 2959, 2971, 3018, 3019, 3083, 3083, 3506, 3507, 3543, 3552, 3597, 3598
Zero-point energy: 113.1 kcal/mol
Entropy at 298.15 K (vibrations below 60 cm^-1 counted as 60): 371.3 J/(mol K)
Rotational constants (GHz): 3.407, 1.442, 1.291

CSc1ccc2c(O)c[nH]c2c1, C9H9NOS:

Harmonic vibrations (cm^-1): 20, 44, 93, 159, 198, 230, 233, 246, 275, 347, 377, 408, 426, 510, 596, 602, 616, 626, 748, 751, 758, 770, 792, 802, 841, 924, 949, 975, 992, 1078, 1090, 1111, 1165, 1203, 1269, 1273, 1336, 1352, 1366, 1387, 1458, 1476, 1493, 1502, 1526, 1599, 1652, 1670, 3042, 3130, 3147, 3167, 3189, 3204, 3279, 3704, 3860
Zero-point energy: 101.6 kcal/mol
Entropy at 298.15 K (vibrations below 60 cm^-1 counted as 60): 442.6 J/(mol K)
Rotational constants (GHz): 2.220, 0.462, 0.383

C[S@](=O)[C@H]1N[C@H]1CN, C4H10N2OS:

Harmonic vibrations (cm^-1): 49, 66, 177, 191, 218, 234, 266, 294, 339, 446, 493, 532, 667, 701, 806, 858, 880, 949, 955, 972, 1022, 1073, 1083, 1099, 1122, 1181, 1208, 1245, 1293, 1328, 1336, 1353, 1408, 1456, 1469, 1471, 1527, 1662, 3043, 3045, 3088, 3147, 3154, 3160, 3163, 3400, 3501, 3588
Zero-point energy: 93.9 kcal/mol
Entropy at 298.15 K (vibrations below 60 cm^-1 counted as 60): 397.6 J/(mol K)
Rotational constants (GHz): 2.970, 1.229, 1.079

NNc1ncc(Cl)[nH]1, C3H5ClN4:

Harmonic vibrations (cm^-1): 99, 148, 192, 275, 341, 350, 472, 508, 528, 625, 663, 740, 789, 828, 967, 995, 1025, 1117, 1177, 1180, 1278, 1325, 1386, 1422, 1543, 1570, 1625, 1694, 3279, 3476, 3545, 3596, 3673
Zero-point energy: 60.7 kcal/mol
Entropy at 298.15 K (vibrations below 60 cm^-1 counted as 60): 358.7 J/(mol K)
Rotational constants (GHz): 4.178, 1.019, 0.829